# Reaction enthalpies from bond strengths (computed, isolated molecules, 298.15 K, bond dissociation enthalpies in kcal/mol, from a machine-learned potential, ±0.5 kcal/mol)

CSc1nc(Cl)cs1 + F (hydrogen fluoride) → CSc1nc(F)cs1 + Cl (hydrogen chloride)
Broken: C-Cl in CSc1nc(Cl)cs1 96.9, F-H in F (hydrogen fluoride) 136.3
Formed: C-F in CSc1nc(F)cs1 127.0, Cl-H in Cl (hydrogen chloride) 103.0
ΔH = 233.2 - 230.0 = 3.2 kcal/mol